Computed acidities (gas phase, 298.15 K, machine-learned potential, ±2 kJ/mol)

CC(=O)Oc1cccc(CCS)c1

{"ion_formed": "CC(=O)Oc1cccc(CC[S-])c1", "atom": "S", "deprotonation_enthalpy_kj_per_mol": 1445.1}
{"ion_formed": "[CH2-]C(=O)Oc1cccc(CCS)c1", "atom": "C", "deprotonation_enthalpy_kj_per_mol": 1500.7}

NC(=O)c1cccnc1C(N)=O

{"ion_formed": "[NH-]C(=O)c1cccnc1C(N)=O", "atom": "N", "deprotonation_enthalpy_kj_per_mol": 1450.1}
{"ion_formed": "[NH-]C(=O)c1ncccc1C(N)=O", "atom": "N", "deprotonation_enthalpy_kj_per_mol": 1452.2}

CC(=O)OC1CC(Cl)C(=O)O1

{"ion_formed": "CC(=O)OC1C[C-](Cl)C(=O)O1", "atom": "C", "deprotonation_enthalpy_kj_per_mol": 1472.9}
{"ion_formed": "[CH2-]C(=O)OC1CC(Cl)C(=O)O1", "atom": "C", "deprotonation_enthalpy_kj_per_mol": 1481.3}

NC1CCC([N+](=O)[O-])C1

{"ion_formed": "NC1CC[C-]([N+](=O)[O-])C1", "atom": "C", "deprotonation_enthalpy_kj_per_mol": 1482.1}
{"ion_formed": "[NH-]C1CCC([N+](=O)[O-])C1", "atom": "N", "deprotonation_enthalpy_kj_per_mol": 1600.6}